**Conformers, computed (gas phase, atoms numbered as in the SMILES, hydrogens last, from a machine-learned potential, ±0.1 kcal/mol)**

**O=C/C(O)=C/C(=O)COc1ccccc1**

conformer	shape	relative energy (kcal/mol)
1	O1-C2-C3-O4 177°; C2-C3-O4-H17 -180°; C3-C5-C6-O7 -2°; C5-C6-C8-O9 -22°; C6-C8-O9-C10 -72°; hydrogen bond O4-H···O7 1.70 Å	0.00
2	O1-C2-C3-O4 -180°; C2-C3-O4-H17 180°; C3-C5-C6-O7 0°; C5-C6-C8-O9 -1°; C6-C8-O9-C10 180°; hydrogen bond O4-H···O7 1.69 Å	0.44
3	O1-C2-C3-O4 0°; C2-C3-O4-H17 -180°; C3-C5-C6-O7 -2°; C5-C6-C8-O9 -20°; C6-C8-O9-C10 -72°; hydrogen bond O4-H···O7 1.73 Å	0.78
4	O1-C2-C3-O4 1°; C2-C3-O4-H17 -180°; C3-C5-C6-O7 0°; C5-C6-C8-O9 -1°; C6-C8-O9-C10 179°; hydrogen bond O4-H···O7 1.72 Å	1.38
5	O1-C2-C3-O4 -180°; C2-C3-O4-H17 180°; C3-C5-C6-O7 1°; C5-C6-C8-O9 178°; C6-C8-O9-C10 -76°; hydrogen bond O4-H···O7 1.71 Å	1.77

**O=C/C(O)=C\C(=O)COc1ccccc1**

conformer	shape	relative energy (kcal/mol)
1	O1-C2-C3-O4 -1°; C2-C3-O4-H17 1°; C3-C5-C6-O7 -9°; C5-C6-C8-O9 -25°; C6-C8-O9-C10 -70°; hydrogen bond O4-H···O1 1.98 Å	0.00
2	O1-C2-C3-O4 1°; C2-C3-O4-H17 0°; C3-C5-C6-O7 12°; C5-C6-C8-O9 27°; C6-C8-O9-C10 70°; hydrogen bond O4-H···O1 1.98 Å	0.01
3	O1-C2-C3-O4 1°; C2-C3-O4-H17 0°; C3-C5-C6-O7 4°; C5-C6-C8-O9 4°; C6-C8-O9-C10 180°; hydrogen bond O4-H···O1 1.98 Å	0.81
4	O1-C2-C3-O4 0°; C2-C3-O4-H17 0°; C3-C5-C6-O7 1°; C5-C6-C8-O9 180°; C6-C8-O9-C10 -76°; hydrogen bond O4-H···O1 1.98 Å	1.86